**Isomers of C12H11N3O, calculated (isolated molecules, 298.15 K, ±0.011 eV)**

{"isomer": "COc1cnc(/C=N\\c2ccccc2)cn1", "delta_h_relative_to_the_lowest_isomer_listed_ev": 0.206}
{"isomer": "COc1cnc(/C=N/c2ccccc2)cn1", "delta_h_relative_to_the_lowest_isomer_listed_ev": 0.000}